**Conformers, calculated (gas phase, atoms numbered as in the SMILES, hydrogens last, machine-learned potential, ±0.1 kcal/mol)**

CC(=O)N/C(C)=C/C1CC1:

conformer: shape | ΔE (kcal/mol)
- 1: C1-C2-N4-C5 -176°; C2-N4-C5-C6 174°; C5-C7-C8-C9 -144° | 0.00
- 2: C1-C2-N4-C5 178°; C2-N4-C5-C6 -3°; C5-C7-C8-C9 -133° | 0.42
- 3: C1-C2-N4-C5 -3°; C2-N4-C5-C6 139°; C5-C7-C8-C9 -121° | 1.69
- 4: C1-C2-N4-C5 178°; C2-N4-C5-C6 -180°; C5-C7-C8-C9 -36° | 2.99
- 5: C1-C2-N4-C5 -179°; C2-N4-C5-C6 -40°; C5-C7-C8-C9 -42° | 3.20

NC(=O)[C@@H]1CCC[C@@H](NCc2cc[nH]c2)C1:

- 1: H17-N1-C2-O3 10°; N1-C2-C4-C5 148°; C7-C8-N9-C10 174°; C8-N9-C10-C11 57°; N9-C10-C11-C12 46°; C2 on C4 axial; N9 on C8 equatorial | 0.00
- 2: H17-N1-C2-O3 167°; N1-C2-C4-C5 151°; C7-C8-N9-C10 171°; C8-N9-C10-C11 58°; N9-C10-C11-C12 -138°; C2 on C4 axial; N9 on C8 equatorial | 0.15
- 3: H17-N1-C2-O3 -7°; N1-C2-C4-C5 -104°; C7-C8-N9-C10 -172°; C8-N9-C10-C11 52°; N9-C10-C11-C12 67°; C2 on C4 equatorial; N9 on C8 axial | 0.68
- 4: H17-N1-C2-O3 167°; N1-C2-C4-C5 161°; C7-C8-N9-C10 -144°; C8-N9-C10-C11 -70°; N9-C10-C11-C12 117°; C2 on C4 axial; N9 on C8 equatorial | 0.85

C=C(CO/C=C/c1ccco1)c1cccs1:

- 1: C1-C2-C3-O4 2°; C2-C3-O4-C5 179°; C3-O4-C5-C6 2°; C5-C6-C7-C8 -178°; C1-C2-C12-C13 -173° | 0.00
- 2: C1-C2-C3-O4 -137°; C2-C3-O4-C5 70°; C3-O4-C5-C6 2°; C5-C6-C7-C8 179°; C1-C2-C12-C13 -166° | 0.27
- 3: C1-C2-C3-O4 -1°; C2-C3-O4-C5 179°; C3-O4-C5-C6 2°; C5-C6-C7-C8 -176°; C1-C2-C12-C13 -30° | 0.65
- 4: C1-C2-C3-O4 8°; C2-C3-O4-C5 80°; C3-O4-C5-C6 -6°; C5-C6-C7-C8 178°; C1-C2-C12-C13 31° | 0.80